## Computed effects of one substituent (isolated molecules)

### Length of the C-O bond

| substituent | molecule | length of the C-O bond (Å) |
| --- | --- | --- |
| tert-butyl | C=CN(C(=O)O)C(C)(C)C | 1.355 |
| 4-methoxyphenyl | C=CN(C(=O)O)c1ccc(OC)cc1 | 1.349 |
| 2-hydroxyethyl | C=CN(CCO)C(=O)O | 1.347 |
| dihydroxyboryl | C=CN(B(O)O)C(=O)O | 1.343 |
| chloromethyl | C=CN(CCl)C(=O)O | 1.347 |
| methoxymethyl | C=CN(COC)C(=O)O | 1.351 |
| H | C=CNC(=O)O | 1.352 |

### Length of the C-S bond

| substituent | molecule | length of the C-S bond (Å) |
| --- | --- | --- |
| benzyl | CS(=O)(=O)NCCc1ccccc1 | 1.761 |
| fluoro | CS(=O)(=O)NCF | 1.763 |
| dimethylamino | CN(C)CNS(C)(=O)=O | 1.764 |
| aminomethyl | CS(=O)(=O)NCCN | 1.761 |
| methyl | CCNS(C)(=O)=O | 1.762 |
| vinyl | C=CCNS(C)(=O)=O | 1.761 |
| H | CNS(C)(=O)=O | 1.761 |
| acetoxy | CC(=O)OCNS(C)(=O)=O | 1.760 |
| carbamoyl | CS(=O)(=O)NCC(N)=O | 1.759 |
| amino | CS(=O)(=O)NCN | 1.761 |
| cyclopropyl | CS(=O)(=O)NCC1CC1 | 1.760 |
| ethyl | CCCNS(C)(=O)=O | 1.762 |
| carboxy | CS(=O)(=O)NCC(=O)O | 1.766 |
| trifluoromethyl | CS(=O)(=O)NCC(F)(F)F | 1.760 |
| hydroxymethyl | CS(=O)(=O)NCCO | 1.758 |
| acetyl | CC(=O)CNS(C)(=O)=O | 1.761 |
| cyano | CS(=O)(=O)NCC#N | 1.764 |
| mercapto | CS(=O)(=O)NCS | 1.760 |
| methoxy | COCNS(C)(=O)=O | 1.764 |
| phenyl | CS(=O)(=O)NCc1ccccc1 | 1.759 |
| formyl | CS(=O)(=O)NCC=O | 1.760 |
| chloro | CS(=O)(=O)NCCl | 1.763 |
| methoxycarbonyl | COC(=O)CNS(C)(=O)=O | 1.766 |
| hydroxy | CS(=O)(=O)NCO | 1.759 |
| isopropyl | CC(C)CNS(C)(=O)=O | 1.762 |
| acetamido | CC(=O)NCNS(C)(=O)=O | 1.760 |
| methylthio | CSCNS(C)(=O)=O | 1.762 |
| methylsulfonyl | CS(=O)(=O)CNS(C)(=O)=O | 1.759 |
| tert-butyl | CC(C)(C)CNS(C)(=O)=O | 1.768 |
| nitro | CS(=O)(=O)NC[N+](=O)[O-] | 1.762 |
| ethynyl | C#CCNS(C)(=O)=O | 1.766 |
| bromo | CS(=O)(=O)NCBr | 1.762 |

### Length of the C=O bond

| substituent | molecule | length of the C=O bond (Å) |
| --- | --- | --- |
| trifluoromethoxy | O=C(O)CNC(=O)NOC(F)(F)F | 1.213 |
| ethyl | CCNC(=O)NCC(=O)O | 1.219 |
| methyl | CNC(=O)NCC(=O)O | 1.218 |
| 2-oxopropyl | CC(=O)CNC(=O)NCC(=O)O | 1.220 |
| H | NC(=O)NCC(=O)O | 1.216 |
| difluoromethyl | O=C(O)CNC(=O)NC(F)F | 1.215 |
| 2-hydroxyethyl | O=C(O)CNC(=O)NCCO | 1.224 |
| methoxymethyl | COCNC(=O)NCC(=O)O | 1.232 |